## Heats of reaction, calculated (isolated molecules, 298.15 K, from a machine-learned potential, ±0.6 kcal/mol)

reaction,heat of reaction (kcal/mol),ΔG (kcal/mol)
C=CCC(C)C(C)=O + Cl = CC(=O)C(C)CCCCl,-14.7,-3.7
C=CCC(C)C(C)C + [H][H] = CCCC(C)C(C)C,-29.3,-20.6
C=CCC(C)C(N)=O + C=CC=C = CC(CC1CC=CCC1)C(N)=O,-39.5,-24.4